## Conformers (calculated, isolated molecules, atoms numbered as in the SMILES, hydrogens last, machine-learned potential, ±0.004 eV)

### CS/C=C/C=C\C=C\c1ccc(C(F)(F)F)cc1

conformer	shape	relative energy (eV)
1	C1-S2-C3-C4 0°; C3-C4-C5-C6 -180°; C5-C6-C7-C8 -180°; C7-C8-C9-C10 -178°; C11-C12-C13-F14 -5°	0.000
2	C1-S2-C3-C4 155°; C3-C4-C5-C6 -179°; C5-C6-C7-C8 -180°; C7-C8-C9-C10 -176°; C11-C12-C13-F14 117°	0.070
3	C1-S2-C3-C4 -154°; C3-C4-C5-C6 179°; C5-C6-C7-C8 179°; C7-C8-C9-C10 174°; C11-C12-C13-F14 -157°	0.072
4	C1-S2-C3-C4 -166°; C3-C4-C5-C6 179°; C5-C6-C7-C8 179°; C7-C8-C9-C10 -178°; C11-C12-C13-F14 38°	0.073
5	C1-S2-C3-C4 173°; C3-C4-C5-C6 -179°; C5-C6-C7-C8 180°; C7-C8-C9-C10 -180°; C11-C12-C13-F14 22°	0.074

### C#CCC(=O)C(=O)C=O

conformer	shape	relative energy (eV)
1	C2-C3-C4-O5 -128°; C3-C4-C6-O7 48°; C4-C6-C8-O9 22°	0.000
2	C2-C3-C4-O5 147°; C3-C4-C6-O7 128°; C4-C6-C8-O9 -11°	0.014
3	C2-C3-C4-O5 -3°; C3-C4-C6-O7 -39°; C4-C6-C8-O9 -35°	0.031
4	C2-C3-C4-O5 115°; C3-C4-C6-O7 -27°; C4-C6-C8-O9 167°	0.064
5	C2-C3-C4-O5 1°; C3-C4-C6-O7 -6°; C4-C6-C8-O9 172°	0.072

### C=C[C@@H](SC#N)c1ccc(C(F)(F)F)cc1

conformer	shape	relative energy (eV)
1	C1-C2-C3-S4 107°; C2-C3-S4-C5 -60°; C2-C3-C7-C8 122°; C9-C10-C11-F12 29°	0.000
2	C1-C2-C3-S4 -128°; C2-C3-S4-C5 -169°; C2-C3-C7-C8 115°; C9-C10-C11-F12 28°	0.028
3	C1-C2-C3-S4 0°; C2-C3-S4-C5 69°; C2-C3-C7-C8 143°; C9-C10-C11-F12 -154°	0.029
4	C1-C2-C3-S4 118°; C2-C3-S4-C5 65°; C2-C3-C7-C8 148°; C9-C10-C11-F12 -31°	0.034
5	C1-C2-C3-S4 -2°; C2-C3-S4-C5 -175°; C2-C3-C7-C8 136°; C9-C10-C11-F12 -32°	0.041

### C=CC[C@@H](C=O)c1ccc(OC)cc1

conformer	shape	relative energy (eV)
1	C1-C2-C3-C4 -117°; C2-C3-C4-C5 176°; C3-C4-C5-O6 6°; C3-C4-C7-C8 -67°; C9-C10-O11-C12 -179°	0.000
2	C1-C2-C3-C4 116°; C2-C3-C4-C5 173°; C3-C4-C5-O6 5°; C3-C4-C7-C8 114°; C9-C10-O11-C12 180°	0.013

### Nc1ccc(/C=C/C(=O)CC(F)F)cc1

conformer	shape	relative energy (eV)
1	H16-N1-C2-C3 -25°; C4-C5-C6-C7 178°; C6-C7-C8-O9 -178°; C7-C8-C10-C11 161°; C8-C10-C11-F12 -72°	0.000
2	H16-N1-C2-C3 159°; C4-C5-C6-C7 1°; C6-C7-C8-O9 1°; C7-C8-C10-C11 -163°; C8-C10-C11-F12 -169°	0.008
3	H16-N1-C2-C3 24°; C4-C5-C6-C7 180°; C6-C7-C8-O9 0°; C7-C8-C10-C11 -165°; C8-C10-C11-F12 74°	0.009
4	H16-N1-C2-C3 -158°; C4-C5-C6-C7 0°; C6-C7-C8-O9 -172°; C7-C8-C10-C11 -104°; C8-C10-C11-F12 -174°	0.011

### O=[N+]([O-])CCCCCCc1ccccc1

conformer	shape	relative energy (eV)
1	O1-N2-C4-C5 125°; N2-C4-C5-C6 -61°; C4-C5-C6-C7 174°; C5-C6-C7-C8 -177°; C6-C7-C8-C9 62°	0.000
2	O1-N2-C4-C5 -118°; N2-C4-C5-C6 61°; C4-C5-C6-C7 179°; C5-C6-C7-C8 -179°; C6-C7-C8-C9 -179°	0.010
3	O1-N2-C4-C5 70°; N2-C4-C5-C6 58°; C4-C5-C6-C7 60°; C5-C6-C7-C8 174°; C6-C7-C8-C9 178°	0.011
4	O1-N2-C4-C5 -62°; N2-C4-C5-C6 -61°; C4-C5-C6-C7 -178°; C5-C6-C7-C8 -179°; C6-C7-C8-C9 180°	0.016
5	O1-N2-C4-C5 89°; N2-C4-C5-C6 -179°; C4-C5-C6-C7 179°; C5-C6-C7-C8 -179°; C6-C7-C8-C9 180°	0.034